Calculated conformers (gas phase, atoms numbered as in the SMILES, hydrogens last, ±0.004 eV)

C#CCC(=O)[C@@]1(C[C@@H](NN)OC)CO[C@H](N(O)C=O)[C@@H]1SC(N)=O

conformer: shape | ΔE (eV)
- 1: C2-C3-C4-O5 2°; C3-C4-C6-C7 37°; C4-C6-C7-C8 71°; C6-C7-C8-N9 -163°; C7-C8-N9-N10 67°; hydrogen bond N23-H···O19 1.97 Å | 0.000
- 2: C2-C3-C4-O5 17°; C3-C4-C6-C7 78°; C4-C6-C7-C8 43°; C6-C7-C8-N9 164°; C7-C8-N9-N10 -68°; hydrogen bond O17-H···O19 1.93 Å | 0.010
- 3: C2-C3-C4-O5 28°; C3-C4-C6-C7 74°; C4-C6-C7-C8 75°; C6-C7-C8-N9 -60°; C7-C8-N9-N10 -63°; hydrogen bond N9-H···O5 2.26 Å; hydrogen bond O17-H···O19 1.93 Å | 0.071
- 4: C2-C3-C4-O5 131°; C3-C4-C6-C7 87°; C4-C6-C7-C8 59°; C6-C7-C8-N9 67°; C7-C8-N9-N10 68°; hydrogen bond O17-H···O19 1.93 Å | 0.222

C#CCC(=O)[C@@]1(C[C@@H](NN)OC)CO[C@H](N(O)C=O)[C@H]1SC(N)=O

- 1: C2-C3-C4-O5 -23°; C3-C4-C6-C7 48°; C4-C6-C7-C8 57°; C6-C7-C8-N9 73°; C7-C8-N9-N10 179°; hydrogen bond O17-H···O19 1.94 Å | 0.000
- 2: C2-C3-C4-O5 -20°; C3-C4-C6-C7 -115°; C4-C6-C7-C8 60°; C6-C7-C8-N9 -53°; C7-C8-N9-N10 -169°; hydrogen bond O17-H···O19 1.95 Å | 0.006
- 3: C2-C3-C4-O5 -17°; C3-C4-C6-C7 -116°; C4-C6-C7-C8 58°; C6-C7-C8-N9 -58°; C7-C8-N9-N10 -71° | 0.012
- 4: C2-C3-C4-O5 -10°; C3-C4-C6-C7 -109°; C4-C6-C7-C8 51°; C6-C7-C8-N9 -84°; C7-C8-N9-N10 178° | 0.182
- 5: C2-C3-C4-O5 -151°; C3-C4-C6-C7 51°; C4-C6-C7-C8 68°; C6-C7-C8-N9 -49°; C7-C8-N9-N10 -159°; hydrogen bond O17-H···O24 2.13 Å | 0.240

O=CCSCCC(=O)O

- 1: O1-C2-C3-S4 104°; C2-C3-S4-C5 -60°; C3-S4-C5-C6 -59°; S4-C5-C6-C7 -169°; C5-C6-C7-O8 5° | 0.000
- 2: O1-C2-C3-S4 -8°; C2-C3-S4-C5 85°; C3-S4-C5-C6 -75°; S4-C5-C6-C7 88°; C5-C6-C7-O8 6° | 0.040
- 3: O1-C2-C3-S4 109°; C2-C3-S4-C5 -68°; C3-S4-C5-C6 94°; S4-C5-C6-C7 175°; C5-C6-C7-O8 0° | 0.042
- 4: O1-C2-C3-S4 105°; C2-C3-S4-C5 -68°; C3-S4-C5-C6 -170°; S4-C5-C6-C7 75°; C5-C6-C7-O8 25° | 0.047
- 5: O1-C2-C3-S4 116°; C2-C3-S4-C5 -64°; C3-S4-C5-C6 149°; S4-C5-C6-C7 -72°; C5-C6-C7-O8 -20° | 0.049

C=C(C)/C(O)=C/C(=O)CCC

- 1: C1-C2-C4-O5 0°; C2-C4-O5-H17 -180°; C4-C6-C7-O8 0°; C6-C7-C9-C10 163°; C7-C9-C10-C11 -69°; hydrogen bond O5-H···O8 1.64 Å | 0.000
- 2: C1-C2-C4-O5 0°; C2-C4-O5-H17 180°; C4-C6-C7-O8 0°; C6-C7-C9-C10 180°; C7-C9-C10-C11 180°; hydrogen bond O5-H···O8 1.65 Å | 0.003
- 3: C1-C2-C4-O5 1°; C2-C4-O5-H17 180°; C4-C6-C7-O8 1°; C6-C7-C9-C10 73°; C7-C9-C10-C11 61°; hydrogen bond O5-H···O8 1.63 Å | 0.015
- 4: C1-C2-C4-O5 0°; C2-C4-O5-H17 180°; C4-C6-C7-O8 0°; C6-C7-C9-C10 79°; C7-C9-C10-C11 179°; hydrogen bond O5-H···O8 1.64 Å | 0.016
- 5: C1-C2-C4-O5 0°; C2-C4-O5-H17 180°; C4-C6-C7-O8 0°; C6-C7-C9-C10 112°; C7-C9-C10-C11 179°; hydrogen bond O5-H···O8 1.62 Å | 0.021

C=C(C)/C(O)=C\C(=O)CCC

- 1: C1-C2-C4-O5 62°; C2-C4-O5-H17 -1°; C4-C6-C7-O8 3°; C6-C7-C9-C10 172°; C7-C9-C10-C11 -72° | 0.000
- 2: C1-C2-C4-O5 64°; C2-C4-O5-H17 -1°; C4-C6-C7-O8 1°; C6-C7-C9-C10 180°; C7-C9-C10-C11 179° | 0.002
- 3: C1-C2-C4-O5 59°; C2-C4-O5-H17 1°; C4-C6-C7-O8 6°; C6-C7-C9-C10 69°; C7-C9-C10-C11 61° | 0.020
- 4: C1-C2-C4-O5 -68°; C2-C4-O5-H17 2°; C4-C6-C7-O8 3°; C6-C7-C9-C10 69°; C7-C9-C10-C11 59° | 0.027

C[C@@H]1CCC[C@@H](N)[C@@H]([C@H](O)c2nnno2)S1

- 1: C5-C6-N7-H28 -58°; C6-C8-C9-O10 58°; C8-C9-O10-H32 -30°; C8-C9-C11-N12 -26°; hydrogen bond O10-H···N7 1.87 Å | 0.000
- 2: C5-C6-N7-H28 60°; C6-C8-C9-O10 62°; C8-C9-O10-H32 -36°; C8-C9-C11-N12 103°; hydrogen bond O10-H···N7 1.89 Å | 0.035
- 3: C5-C6-N7-H28 61°; C6-C8-C9-O10 -177°; C8-C9-O10-H32 -55°; C8-C9-C11-N12 79° | 0.117
- 4: C5-C6-N7-H28 80°; C6-C8-C9-O10 -54°; C8-C9-O10-H32 -70°; C8-C9-C11-N12 64° | 0.148
- 5: C5-C6-N7-H28 80°; C6-C8-C9-O10 -56°; C8-C9-O10-H32 173°; C8-C9-C11-N12 -138° | 0.178